**Computed geometry (gas phase, Å, at the energy minimum)**

15
C4H8FNO
O -0.1569 -0.9442 1.1439
H -0.6392 0.5652 -1.7975
H -2.9323 -0.0919 -1.2881
H -0.0396 1.6641 1.1804
H 1.1067 -1.6507 -1.0043
H 2.1952 -0.7963 -0.1275
C 0.7506 1.1990 0.5965
H 1.0876 1.8509 -0.2055
C -2.1365 -0.2774 -0.5819
H -2.3783 -0.7698 0.3476
C -0.8869 0.0824 -0.8612
F 1.8335 0.9721 1.4475
N 1.3659 -0.7210 -0.7027
C 0.2818 -0.1418 0.0558
H 0.5483 -0.9409 1.7971

Structure: C=C[C@](N)(O)CF